Bond dissociation enthalpy by substituent, computed (isolated molecules, 298.15 K, ±0.5 kcal/mol):

substituent,molecule,product,bond dissociation enthalpy (kcal/mol)
dimethylamino,CC(=O)Nc1cccc2cc(N(C)C)[nH]c12,CC(=O)Nc1cccc2c1[N]C(N(C)C)=C2 + [H],81.4
methylthio,CSc1cc2cccc(NC(C)=O)c2[nH]1,CSC1=Cc2cccc(NC(C)=O)c2[N]1 + [H],88.4
methylsulfonyl,CC(=O)Nc1cccc2cc(S(C)(=O)=O)[nH]c12,CC(=O)Nc1cccc2c1[N]C(S(C)(=O)=O)=C2 + [H],90.7
formyl,CC(=O)Nc1cccc2cc(C=O)[nH]c12,CC(=O)Nc1cccc2c1[N]C(C=O)=C2 + [H],91.5
carboxy,CC(=O)Nc1cccc2cc(C(=O)O)[nH]c12,CC(=O)Nc1cccc2c1[N]C(C(=O)O)=C2 + [H],92.4

substituent,molecule,product,bond dissociation enthalpy (kcal/mol)
methoxycarbonyl,COC(=O)CNCS(C)(=O)=O,COC(=O)[CH]NCS(C)(=O)=O + [H],83.3
methylsulfonyl,CS(=O)(=O)CNCS(C)(=O)=O,CS(=O)(=O)[CH]NCS(C)(=O)=O + [H],90.6
ethyl,CCCNCS(C)(=O)=O,CC[CH]NCS(C)(=O)=O + [H],91.4
methoxy,COCNCS(C)(=O)=O,CO[CH]NCS(C)(=O)=O + [H],94.4
hydroxy,CS(=O)(=O)CNCO,CS(=O)(=O)CN[CH]O + [H],97.2

substituent,molecule,product,bond dissociation enthalpy (kcal/mol)
mercapto,O=C(NCO)c1cccc(S)c1,O=[C]NCO + Sc1c[c]ccc1,102.7
methyl,Cc1cccc(C(=O)NCO)c1,Cc1c[c]ccc1 + O=[C]NCO,102.8
isopropyl,CC(C)c1cccc(C(=O)NCO)c1,CC(C)c1c[c]ccc1 + O=[C]NCO,103.0
amino,Nc1cccc(C(=O)NCO)c1,Nc1c[c]ccc1 + O=[C]NCO,103.2
methoxy,COc1cccc(C(=O)NCO)c1,COc1c[c]ccc1 + O=[C]NCO,103.3